Calculated bonds broken and formed (gas phase, 298.15 K, bond dissociation enthalpies in kJ/mol, ±1.8 kJ/mol):

N#CCSCBr + hydrogen bromide, Br -> N#CCBr + SCBr; broken C-S in N#CCSCBr 277, Br-H in hydrogen bromide, Br 365; formed C-Br in N#CCBr 243, S-H in SCBr 365; ΔH 642 - 608 = 34 kJ/mol